Conformers, calculated (gas phase, atoms numbered as in the SMILES, hydrogens last, ±0.4 kJ/mol)

OB(O/C=C/C1CCOCC1)S[C@@H]1CCCNC1:

| conformer | shape | relative energy (kJ/mol) |
| --- | --- | --- |
| 1 | H19-O1-B2-O3 180°; O1-B2-O3-C4 -3°; B2-O3-C4-C5 179°; C4-C5-C6-C7 123°; O1-B2-S12-C13 179°; C5 on C6 equatorial; S12 on C13 axial | 0.0 |
| 2 | H19-O1-B2-O3 -180°; O1-B2-O3-C4 -3°; B2-O3-C4-C5 -180°; C4-C5-C6-C7 -119°; O1-B2-S12-C13 0°; C5 on C6 equatorial; S12 on C13 axial | 6.1 |
| 3 | H19-O1-B2-O3 172°; O1-B2-O3-C4 157°; B2-O3-C4-C5 149°; C4-C5-C6-C7 120°; O1-B2-S12-C13 151°; C5 on C6 equatorial; S12 on C13 axial | 15.3 |
| 4 | H19-O1-B2-O3 1°; O1-B2-O3-C4 -175°; B2-O3-C4-C5 -154°; C4-C5-C6-C7 3°; O1-B2-S12-C13 3° | 26.3 |
| 5 | H19-O1-B2-O3 -176°; O1-B2-O3-C4 -173°; B2-O3-C4-C5 -159°; C4-C5-C6-C7 122°; O1-B2-S12-C13 2°; C5 on C6 equatorial; S12 on C13 axial | 31.8 |

OB(O/C=C\C1CCOCC1)S[C@@H]1CCCNC1:

| conformer | shape | relative energy (kJ/mol) |
| --- | --- | --- |
| 1 | H19-O1-B2-O3 177°; O1-B2-O3-C4 -8°; B2-O3-C4-C5 162°; C4-C5-C6-C7 58°; O1-B2-S12-C13 172°; C5 on C6 equatorial; S12 on C13 equatorial | 0.0 |
| 2 | H19-O1-B2-O3 179°; O1-B2-O3-C4 -1°; B2-O3-C4-C5 -173°; C4-C5-C6-C7 -117°; O1-B2-S12-C13 179°; C5 on C6 equatorial; S12 on C13 equatorial | 2.7 |
| 3 | H19-O1-B2-O3 -179°; O1-B2-O3-C4 -2°; B2-O3-C4-C5 -167°; C4-C5-C6-C7 92°; O1-B2-S12-C13 -177°; C5 on C6 equatorial; S12 on C13 equatorial | 6.2 |
| 4 | H19-O1-B2-O3 -1°; O1-B2-O3-C4 176°; B2-O3-C4-C5 165°; C4-C5-C6-C7 120°; O1-B2-S12-C13 1°; C5 on C6 equatorial; S12 on C13 equatorial | 8.2 |
| 5 | H19-O1-B2-O3 -178°; O1-B2-O3-C4 180°; B2-O3-C4-C5 171°; C4-C5-C6-C7 -113°; O1-B2-S12-C13 3°; C5 on C6 equatorial; S12 on C13 equatorial | 24.9 |

c1cc(O[C@@]23CCCC[C@@H]2CCN3)no1:

| conformer | shape | relative energy (kJ/mol) |
| --- | --- | --- |
| 1 | C2-C3-O4-C5 -179°; C3-O4-C5-C6 73°; hydrogen bond N13-H···N14 2.19 Å | 0.0 |
| 2 | C2-C3-O4-C5 -178°; C3-O4-C5-C6 72°; hydrogen bond N13-H···N14 2.18 Å | 0.7 |
| 3 | C2-C3-O4-C5 175°; C3-O4-C5-C6 175°; O4 on C5 axial; N13 on C5 equatorial; C11 on C10 axial | 13.8 |

C=CCC[C@@H](CO)S(C)(=O)=O:

| conformer | shape | relative energy (kJ/mol) |
| --- | --- | --- |
| 1 | C1-C2-C3-C4 -115°; C2-C3-C4-C5 175°; C3-C4-C5-C6 57°; C4-C5-C6-O7 45°; C5-C6-O7-H22 62°; hydrogen bond O7-H···O10 2.11 Å | 0.0 |
| 2 | C1-C2-C3-C4 118°; C2-C3-C4-C5 174°; C3-C4-C5-C6 58°; C4-C5-C6-O7 48°; C5-C6-O7-H22 57°; hydrogen bond O7-H···O11 2.03 Å | 0.2 |
| 3 | C1-C2-C3-C4 17°; C2-C3-C4-C5 65°; C3-C4-C5-C6 57°; C4-C5-C6-O7 48°; C5-C6-O7-H22 57°; hydrogen bond O7-H···O11 2.04 Å | 0.3 |
| 4 | C1-C2-C3-C4 112°; C2-C3-C4-C5 -63°; C3-C4-C5-C6 170°; C4-C5-C6-O7 -163°; C5-C6-O7-H22 -58°; hydrogen bond O7-H···O11 1.97 Å | 1.2 |
| 5 | C1-C2-C3-C4 -118°; C2-C3-C4-C5 -177°; C3-C4-C5-C6 78°; C4-C5-C6-O7 -161°; C5-C6-O7-H22 -62°; hydrogen bond O7-H···O11 2.05 Å | 1.4 |

CC(C)(C)[C@@H](C=O)CC(F)F:

| conformer | shape | relative energy (kJ/mol) |
| --- | --- | --- |
| 1 | C1-C2-C5-C6 -70°; C2-C5-C6-O7 112°; C2-C5-C8-C9 167°; C5-C8-C9-F10 -59° | 0.0 |
| 2 | C1-C2-C5-C6 167°; C2-C5-C6-O7 90°; C2-C5-C8-C9 152°; C5-C8-C9-F10 51° | 2.5 |
| 3 | C1-C2-C5-C6 50°; C2-C5-C6-O7 -131°; C2-C5-C8-C9 160°; C5-C8-C9-F10 -68° | 6.2 |
| 4 | C1-C2-C5-C6 60°; C2-C5-C6-O7 115°; C2-C5-C8-C9 101°; C5-C8-C9-F10 179° | 9.4 |
| 5 | C1-C2-C5-C6 -50°; C2-C5-C6-O7 133°; C2-C5-C8-C9 -66°; C5-C8-C9-F10 -161° | 12.6 |

CSCC(=O)OCCF:

| conformer | shape | relative energy (kJ/mol) |
| --- | --- | --- |
| 1 | C1-S2-C3-C4 -79°; S2-C3-C4-O5 -94°; C3-C4-O6-C7 -173°; C4-O6-C7-C8 81°; O6-C7-C8-F9 64° | 0.0 |
| 2 | C1-S2-C3-C4 -71°; S2-C3-C4-O5 85°; C3-C4-O6-C7 176°; C4-O6-C7-C8 82°; O6-C7-C8-F9 66° | 0.7 |
| 3 | C1-S2-C3-C4 70°; S2-C3-C4-O5 -86°; C3-C4-O6-C7 -175°; C4-O6-C7-C8 81°; O6-C7-C8-F9 68° | 1.1 |
| 4 | C1-S2-C3-C4 -71°; S2-C3-C4-O5 86°; C3-C4-O6-C7 174°; C4-O6-C7-C8 -179°; O6-C7-C8-F9 70° | 2.4 |
| 5 | C1-S2-C3-C4 82°; S2-C3-C4-O5 99°; C3-C4-O6-C7 178°; C4-O6-C7-C8 80°; O6-C7-C8-F9 67° | 3.7 |

18
CSCC(=O)OCCF conformer 1, 0.0 kJ/mol
C -1.5190 -0.0851 -1.9407
S -0.7681 -1.7065 -1.7061
C -0.9217 -1.8916 0.0876
C 0.1455 -1.1042 0.7911
O 1.2116 -1.5368 1.1439
O -0.2308 0.1820 0.9447
C 0.7810 1.0546 1.4604
C 1.7217 1.4844 0.3701
F 1.0306 2.2346 -0.5706
H -0.9359 0.6994 -1.4681
H -1.5416 0.0784 -3.0156
H -2.5379 -0.0815 -1.5595
H -0.7717 -2.9458 0.3015
H -1.9148 -1.5792 0.4039
H 0.2448 1.9105 1.8598
H 1.3379 0.5533 2.2498
H 2.1554 0.6251 -0.1371
H 2.5130 2.1083 0.7849

18
CSCC(=O)OCCF conformer 2, 0.7 kJ/mol
C 2.5927 1.8891 -0.4271
S 2.5677 0.1873 -1.0165
C 0.8417 0.0825 -1.5480
C -0.0602 0.0615 -0.3486
O -0.4605 1.0467 0.2226
O -0.3343 -1.1935 0.0387
C -1.1131 -1.3094 1.2356
C -2.5812 -1.1356 0.9640
F -3.0435 -2.1817 0.1830
H 2.3756 2.5769 -1.2413
H 1.8792 2.0334 0.3793
H 3.6003 2.0728 -0.0620
H 0.5966 0.9384 -2.1723
H 0.7475 -0.8391 -2.1153
H -0.9142 -2.3110 1.6056
H -0.7860 -0.5656 1.9601
H -3.1312 -1.1474 1.9052
H -2.7771 -0.2051 0.4368

18
CSCC(=O)OCCF conformer 3, 1.1 kJ/mol
C -0.1727 2.2767 1.7537
S 1.0806 2.1488 0.4667
C 1.6885 0.4784 0.8021
C 0.6441 -0.5282 0.4180
O -0.2559 -0.8858 1.1385
O 0.8090 -0.9523 -0.8451
C -0.2148 -1.8278 -1.3330
C -1.4262 -1.0623 -1.7868
F -1.1284 -0.3340 -2.9246
H -0.9578 1.5390 1.6127
H -0.5915 3.2767 1.6722
H 0.2753 2.1543 2.7375
H 2.5848 0.3525 0.2013
H 1.9209 0.3761 1.8598
H 0.2347 -2.3524 -2.1710
H -0.4988 -2.5314 -0.5527
H -1.7631 -0.3699 -1.0181
H -2.2288 -1.7585 -2.0312

18
CSCC(=O)OCCF conformer 4, 2.4 kJ/mol
C 1.3175 -2.6985 -1.1776
S 0.3994 -2.5365 0.3635
C -0.9890 -1.5357 -0.2227
C -0.5190 -0.1445 -0.5332
O -0.0480 0.2007 -1.5884
O -0.6480 0.6697 0.5256
C -0.1033 1.9798 0.3399
C -0.3004 2.7405 1.6157
F 0.5163 2.2314 2.6080
H 1.6127 -1.7255 -1.5602
H 0.7234 -3.2247 -1.9217
H 2.2035 -3.2846 -0.9455
H -1.4149 -1.9833 -1.1175
H -1.7202 -1.5245 0.5807
H -0.6177 2.4794 -0.4813
H 0.9539 1.9022 0.0920
H -0.0351 3.7863 1.4635
H -1.3312 2.6678 1.9592